# Electron affinities of radicals (computed, gas phase, 298.15 K, ±2 kJ/mol)

{"radical": "COC(=O)c1cc([O])n[nH]1", "anion": "COC(=O)c1cc([O-])n[nH]1", "electron_affinity_kj_per_mol": 228}
{"radical": "COC(=O)C1=CC(O)=N[N]1", "anion": "COC(=O)c1cc(O)n[n-]1", "electron_affinity_kj_per_mol": 303}